Relaxed molecules: calculated positions (bohr); atoms in the order of the SMILES, hydrogens last

## CO/C=C\c1cccc(-c2ccc(C#N)cc2)c1

Bonds of each atom but hydrogen, with their lengths:
C1: O2 2.684, H19 2.048, H20 2.060, H21 2.062
O2: C1 2.684, C3 2.562
C3: O2 2.562, C4 2.532, H22 2.048
C4: C3 2.532, C5 2.762, H23 2.043
C5: C4 2.762, C6 2.647, C18 2.644
C6: C5 2.647, C7 2.622, H24 2.044
C7: C6 2.622, C8 2.624, H25 2.043
C8: C7 2.624, C9 2.640, H26 2.043
C9: C8 2.640, C10 2.793, C18 2.637
C10: C9 2.793, C11 2.642, C17 2.643
C11: C10 2.642, C12 2.619, H27 2.042
C12: C11 2.619, C13 2.638, H28 2.041
C13: C12 2.638, C14 2.710, C16 2.638
C14: C13 2.710, N15 2.189
N15: C14 2.189
C16: C13 2.638, C17 2.619, H29 2.042
C17: C10 2.643, C16 2.619, H30 2.042
C18: C5 2.644, C9 2.637, H31 2.040

Double bond: C3=C4
Triple bond: C14#N15
Aromatic bonds: C5:C6, C5:C18, C6:C7, C7:C8, C8:C9, C9:C18, C10:C11, C10:C17, C11:C12, C12:C13, C13:C16, C16:C17

Angles: C1–O2–C3 114°, O2–C3–C4 124°, C3–C4–C5 129°, C4–C5–C6 118°, C4–C5–C18 124°, C6–C5–C18 118°, C5–C6–C7 121°, C6–C7–C8 120°, C7–C8–C9 120°, C8–C9–C10 121°, C8–C9–C18 119°, C10–C9–C18 120°, C9–C10–C11 121°, C9–C10–C17 121°, C11–C10–C17 119°, C10–C11–C12 121°, C11–C12–C13 120°, C12–C13–C14 120°, C12–C13–C16 120°, C14–C13–C16 120°, C13–C14–N15 180°, C13–C16–C17 120°, C10–C17–C16 121°, C5–C18–C9 121°

atom x y z
C1 -4.380 5.849 -4.197
O2 -2.688 3.783 -3.931
C3 -1.664 2.990 -6.141
C4 0.028 1.116 -6.331
C5 1.141 -0.441 -4.340
C6 2.965 -2.232 -5.027
C7 4.090 -3.769 -3.225
C8 3.416 -3.555 -0.698
C9 1.600 -1.785 0.037
C10 0.868 -1.534 2.721
C11 0.340 0.838 3.759
C12 -0.345 1.086 6.275
C13 -0.512 -1.056 7.805
C14 -1.221 -0.812 10.409
N15 -1.797 -0.618 12.512
C16 0.009 -3.437 6.797
C17 0.693 -3.662 4.279
C18 0.480 -0.245 -1.787
H19 -5.085 6.276 -2.322
H20 -3.405 7.496 -4.958
H21 -5.957 5.347 -5.427
H22 -2.305 3.979 -7.816
H23 0.656 0.722 -8.235
H24 3.500 -2.410 -6.992
H25 5.509 -5.127 -3.787
H26 4.333 -4.719 0.709
H27 0.504 2.506 2.592
H28 -0.734 2.925 7.070
H29 -0.138 -5.091 7.986
H30 1.052 -5.513 3.496
H31 -0.957 1.092 -1.232

## CC#CCC(=O)N(C)CO

Bonds of each atom but hydrogen, with their lengths:
C1: C2 2.759, H11 2.058, H12 2.058, H13 2.055
C2: C1 2.759, C3 2.280
C3: C2 2.280, C4 2.760
C4: C3 2.760, C5 2.879, H14 2.064, H15 2.055
C5: C4 2.879, O6 2.313, N7 2.568
O6: C5 2.313
N7: C5 2.568, C8 2.743, C9 2.740
C8: N7 2.743, H16 2.050, H17 2.062, H18 2.058
C9: N7 2.740, O10 2.652, H19 2.055, H20 2.053
O10: C9 2.652, H21 1.820

Double bond: C5=O6
Triple bond: C2#C3

Angles: C1–C2–C3 180°, C2–C3–C4 179°, C3–C4–C5 114°, C4–C5–O6 120°, C4–C5–N7 118°, O6–C5–N7 121°, C5–N7–C8 124°, C5–N7–C9 115°, C8–N7–C9 118°, N7–C9–O10 113°

atom x y z
C1 -6.261 -3.669 0.322
C2 -3.620 -3.138 0.919
C3 -1.434 -2.713 1.408
C4 1.219 -2.180 1.953
C5 2.546 -0.690 -0.123
O6 4.395 -1.573 -1.196
N7 1.627 1.626 -0.746
C8 -0.027 3.101 0.870
C9 3.062 2.961 -2.661
O10 5.457 3.722 -1.815
H11 -7.254 -1.940 -0.186
H12 -6.396 -4.974 -1.263
H13 -7.217 -4.510 1.935
H14 1.383 -1.156 3.738
H15 2.281 -3.929 2.142
H16 -1.220 1.871 1.996
H17 1.056 4.343 2.110
H18 -1.258 4.256 -0.307
H19 3.216 1.733 -4.302
H20 2.027 4.666 -3.148
H21 6.419 2.186 -1.644